**Bond lengths and angles of CN(C)[C@H]1CCC[C@@H]1C(=O)C(=O)N/C(=C/c1nnon1)[N+](=O)[O-], calculated (gas phase, atoms numbered as in the SMILES, hydrogens last)**

bond: length (Å)
C1-N2: 1.454
N2-C3: 1.455
N2-C4: 1.453
C4-C5: 1.532
C5-C6: 1.534
C6-C7: 1.553
C7-C8: 1.532
C8-C9: 1.494
C9=O10: 1.211
C9-C11: 1.538
C11=O12: 1.213
C11-N13: 1.364
N13-C14: 1.375
C14=C15: 1.339
C15-C16: 1.456
C16:N17: 1.388
N17:N18: 1.250
N18:O19: 1.397
O19:N20: 1.353
C14-N21: 1.480
N21=O22: 1.224
N21-O23: 1.215
C8-C4: 1.543
N20:C16: 1.300

angle: value (degrees)
C1-N2-C3: 110.1
C1-N2-C4: 111.3
C3-N2-C4: 114.3
N2-C4-C5: 120.8
N2-C4-C8: 113.5
C5-C4-C8: 101.7
C4-C5-C6: 102.6
C5-C6-C7: 105.9
C6-C7-C8: 105.5
C7-C8-C9: 115.9
C7-C8-C4: 103.3
C9-C8-C4: 107.6
C8-C9-O10: 124.8
C8-C9-C11: 116.3